Reaction energies, calculated (isolated molecules, 298.15 K, ±3 kJ/mol)

reaction: type; ΔH (kJ/mol)
C1=CC2C(=C1)C=CC2c1ccncc1 + O (water) → OC1CC2=CC=CC2C1c1ccncc1: addition of water to the C=C bond; -36
C1=CC2C(=C1)C=CC2c1ccncc1 + C=C (ethylene) → C1=CC2C3=CC(CCC13)C2c1ccncc1: Diels-Alder reaction with ethylene; 48
C1=CC2C(=C1)C=CC2c1ccncc1 + [H][H] (hydrogen) → C1=CC(c2ccncc2)C2CCC=C12: hydrogenation of the C=C bond; -115
C1=CC2C(=C1)C=CC2c1ccncc1 + ClCl (chlorine) → Clc1cnccc1C1C=CC2=CC=CC21 + Cl (hydrogen chloride): chlorination of the aromatic ring; -122
C1=CC2CC=CC2=C1 + O (water) → OC12C=CCC1C=CC2: addition of water to the C=C bond; -57
C1=CC2CC=CC2=C1 + Br (hydrogen bromide) → BrC1CC2=CC=CC2C1: addition of hydrogen bromide to the C=C bond; -64
C1=CC2CC=CC2=C1 + Cl (hydrogen chloride) → ClC1CCC2C=CC=C12: addition of hydrogen chloride to the C=C bond; -53
C=CC1C=CC2=CC=CC21 + Br (hydrogen bromide) → C=CC1CC(Br)C2=CC=CC21: addition of hydrogen bromide to the C=C bond; -64
C=CC1C=CC2=CC=CC21 + C=C (ethylene) → C=CC1C2C=C3C(C=CC31)CC2: Diels-Alder reaction with ethylene; 49
C=CC1C=CC2=CC=CC21 + Cl (hydrogen chloride) → C=CC1CC(Cl)C2=CC=CC21: addition of hydrogen chloride to the C=C bond; -53
C=CC1C=CC2=CC=CC21 + ClCl (chlorine) → C=CC1C=CC2=CC=CC21Cl + Cl (hydrogen chloride): chlorination of a saturated carbon; -118
C=CCC1C=CC2=CC=CC21 + BrBr (bromine) → C=CCC1C2C=CC=C2C(Br)C1Br: addition of bromine to the C=C bond; -112
C=CCC1C=CC2=CC=CC21 + Cl (hydrogen chloride) → C=CCC1C=CC2(Cl)CC=CC12: addition of hydrogen chloride to the C=C bond; -75
C=CCC1C=CC2=CC=CC21 + C (methane) → C=C (ethylene) + CCC1C=CC2=CC=CC21: exchange of groups with methane; 22
C=CCC1C=CC2=CC=CC21 + C=CC=C (1,3-butadiene) → C1=CC2C(=C1)C=CC2CC1CC=CCC1: Diels-Alder reaction with 1,3-butadiene; -167
CC#CC1C=CC2=CC=CC21 + C (methane) → C#CC (propyne) + CC1C=CC2=CC=CC21: exchange of groups with methane; 21
CC#CC1C=CC2=CC=CC21 + ClCl (chlorine) → ClCC#CC1C=CC2=CC=CC21 + Cl (hydrogen chloride): chlorination of a saturated carbon; -101
CC(=O)C1C=CC2=CC=CC21 + O (water) → CC(=O)C1C=CC2C(O)C=CC12: addition of water to the C=C bond; -46
CC(=O)C1C=CC2=CC=CC21 + O (water) → CC(O)(O)C1C=CC2=CC=CC21: hydration of the carbonyl group; -28
CC(=O)C1C=CC2=CC=CC21 + C#N (hydrogen cyanide) → CC(O)(C#N)C1C=CC2=CC=CC21: addition of hydrogen cyanide to the carbonyl group; -52
CC(=O)C1C=CC2=CC=CC21 + [H][H] (hydrogen) → CC(O)C1C=CC2=CC=CC21: hydrogenation of the C=O bond; -62
CC(C)(C)C1C=CC2=CC=CC21 + Cl (hydrogen chloride) → CC(C)(C)C1C(Cl)CC2=CC=CC21: addition of hydrogen chloride to the C=C bond; -46
CC(C)(C)C1C=CC2=CC=CC21 + [H][H] (hydrogen) → CC(C)(C)C1C=CC2CC=CC21: hydrogenation of the C=C bond; -123
CC(C)(C)C1C=CC2=CC=CC21 + Cl (hydrogen chloride) → CC(C)(C)C1CC(Cl)C2=CC=CC21: addition of hydrogen chloride to the C=C bond; -49
CC(C)(C)C1C=CC2=CC=CC21 + BrBr (bromine) → CC(C)(C)C1C2C=CC=C2C(Br)C1Br: addition of bromine to the C=C bond; -108
CC(C)C1C=CC2=CC=CC21 + O (water) → CC(C)C1C(O)CC2=CC=CC21: addition of water to the C=C bond; -31
CC(C)C1C=CC2=CC=CC21 + O (water) → CC(C)C1C=CC2=CC(O)CC21: addition of water to the C=C bond; -37
CC(C)C1C=CC2=CC=CC21 + [H][H] (hydrogen) → CC(C)C1CCC2=CC=CC21: hydrogenation of the C=C bond; -110
CCC1C=CC2=CC=CC21 + ClCl (chlorine) → CCC1C=CC2=CC=CC21Cl + Cl (hydrogen chloride): chlorination of a saturated carbon; -118
CCC1C=CC2=CC=CC21 + [H][H] (hydrogen) → CCC1C=CC2CC=CC12: hydrogenation of the C=C bond; -122
CCC1C=CC2=CC=CC21 + [H][H] (hydrogen) → CCC1C=CC2=CCCC21: hydrogenation of the C=C bond; -115
COC(=O)C1C=CC2=CC=CC21 + ClCl (chlorine) → COC(=O)C1(Cl)C=CC2=CC=CC21 + Cl (hydrogen chloride): chlorination of a saturated carbon; -114
COC(=O)C1C=CC2=CC=CC21 + Br (hydrogen bromide) → COC(=O)C1CC(Br)C2=CC=CC21: addition of hydrogen bromide to the C=C bond; -64
COC(=O)C1C=CC2=CC=CC21 + C=C (ethylene) → COC(=O)C1C2C=C3C(C=CC31)CC2: Diels-Alder reaction with ethylene; 49
COC1C=CC2=CC=CC21 + ClCl (chlorine) → ClCOC1C=CC2=CC=CC21 + Cl (hydrogen chloride): chlorination of a saturated carbon; -134
COC1C=CC2=CC=CC21 + ClCl (chlorine) → COC1(Cl)C=CC2=CC=CC21 + Cl (hydrogen chloride): chlorination of a saturated carbon; -140
COC1C=CC2=CC=CC21 + BrBr (bromine) → COC1C2C=CC=C2C(Br)C1Br: addition of bromine to the C=C bond; -108
CP(C)C1C=CC2=CC=CC21 + ClCl (chlorine) → CP(C)C1C=CC2=CC=CC21Cl + Cl (hydrogen chloride): chlorination of a saturated carbon; -116
CP(C)C1C=CC2=CC=CC21 + BrBr (bromine) → CP(C)C1C=CC2=CC(Br)C(Br)C21: addition of bromine to the C=C bond; -120
CP(C)C1C=CC2=CC=CC21 + C=C (ethylene) → CP(C)C1C2C=C3C(C=CC31)CC2: Diels-Alder reaction with ethylene; 57
CP(C)C1C=CC2=CC=CC21 + O (water) → CP(C)C1CC(O)C2=CC=CC21: addition of water to the C=C bond; -27